Bond lengths and angles (calculated, gas phase, atoms numbered as in the SMILES, hydrogens last):

C#C/N=C/C=C/N:

bond	length (Å)
C1#C2	1.209
C2-N3	1.342
N3=C4	1.291
C4-C5	1.431
C5=C6	1.349
C6-N7	1.367
C1-H8	1.060
C4-H9	1.093
C5-H10	1.082
C6-H11	1.083
N7-H12	1.004
N7-H13	1.002

angle	value (degrees)
C1-C2-N3	175.4
C2-N3-C4	118.1
N3-C4-C5	121.6
C4-C5-C6	120.3
C5-C6-N7	125.8

C#C/N=C\C=C/N:

bond	length (Å)
C1#C2	1.210
C2-N3	1.342
N3=C4	1.295
C4-C5	1.435
C5=C6	1.354
C6-N7	1.368
C1-H8	1.060
C4-H9	1.087
C5-H10	1.079
C6-H11	1.081
N7-H12	1.002
N7-H13	1.003

angle	value (degrees)
C1-C2-N3	174.8
C2-N3-C4	119.0
N3-C4-C5	127.0
C4-C5-C6	123.9
C5-C6-N7	127.6

C#C/N=C\C=C\N:

bond	length (Å)
C1#C2	1.210
C2-N3	1.343
N3=C4	1.293
C4-C5	1.435
C5=C6	1.350
C6-N7	1.364
C1-H8	1.060
C4-H9	1.087
C5-H10	1.083
C6-H11	1.083
N7-H12	1.004
N7-H13	1.002

angle	value (degrees)
C1-C2-N3	175.2
C2-N3-C4	118.9
N3-C4-C5	127.4
C4-C5-C6	119.9
C5-C6-N7	125.8

C#CC(=C)c1cc(F)c(C(=O)Nc2ccccc2C(F)(F)F)s1:

bond	length (Å)
C1#C2	1.207
C2-C3	1.433
C3=C4	1.344
C3-C5	1.466
C5:C6	1.373
C6:C7	1.406
C7-F8	1.340
C7:C9	1.369
C9-C10	1.476
C10=O11	1.218
C10-N12	1.369
N12-C13	1.404
C13:C14	1.396
C14:C15	1.389
C15:C16	1.388
C16:C17	1.388
C17:C18	1.389
C18-C19	1.500
C19-F20	1.331
C19-F21	1.341
C19-F22	1.349
C9:S23	1.719
S23:C5	1.721
C18:C13	1.406
C1-H24	1.062
C4-H25	1.078
C4-H26	1.081
C6-H27	1.078
N12-H28	1.006
C14-H29	1.076
C15-H30	1.081
C16-H31	1.080
C17-H32	1.079

angle	value (degrees)
C1-C2-C3	178.4
C2-C3-C4	120.6
C2-C3-C5	116.0
C4-C3-C5	123.4
C3-C5-C6	126.1
C3-C5-S23	121.8
C6-C5-S23	112.1
C5-C6-C7	110.7
C6-C7-F8	121.7
C6-C7-C9	115.3
F8-C7-C9	123.0
C7-C9-C10	132.8
C7-C9-S23	109.7
C10-C9-S23	117.5

C=C[C@H](F)OC(=O)CS:

bond	length (Å)
C1=C2	1.329
C2-C3	1.486
C3-F4	1.373
C3-O5	1.409
O5-C6	1.362
C6=O7	1.197
C6-C8	1.502
C8-S9	1.814
C1-H10	1.082
C1-H11	1.079
C2-H12	1.082
C3-H13	1.087
C8-H14	1.087
C8-H15	1.085
S9-H16	1.337

angle	value (degrees)
C1-C2-C3	121.7
C2-C3-F4	109.9
C2-C3-O5	108.4
F4-C3-O5	107.1
C3-O5-C6	115.9
O5-C6-O7	124.1
O5-C6-C8	110.1
O7-C6-C8	125.8
C6-C8-S9	111.5

CC(=O)NNC(=O)NC(C)C:

bond	length (Å)
C1-C2	1.506
C2=O3	1.210
C2-N4	1.382
N4-N5	1.389
N5-C6	1.410
C6=O7	1.214
C6-N8	1.350
N8-C9	1.456
C9-C10	1.521
C9-C11	1.517
C1-H12	1.088
C1-H13	1.086
C1-H14	1.088
N4-H15	1.006
N5-H16	1.012
N8-H17	1.003
C9-H18	1.091
C10-H19	1.088
C10-H20	1.091
C10-H21	1.090
C11-H22	1.088
C11-H23	1.089
C11-H24	1.092

angle	value (degrees)
C1-C2-O3	123.8
C1-C2-N4	114.7
O3-C2-N4	121.6
C2-N4-N5	119.2
N4-N5-C6	118.0
N5-C6-O7	119.5
N5-C6-N8	115.6
O7-C6-N8	124.8
C6-N8-C9	120.8
N8-C9-C10	110.9
N8-C9-C11	108.5
C10-C9-C11	112.1